Isomers of C7H10N2O4, calculated (isolated molecules, 298.15 K, ±1 kJ/mol)

isomer: ΔH relative to the lowest isomer listed (kJ/mol)
NC(=O)[C@@H]1CCC(=O)[C@@H]([N+](=O)[O-])C1: 0
NC(=O)[C@@H]1CCC(=O)[C@H]([N+](=O)[O-])C1: 5